**Calculated electron affinities of radicals (isolated molecules, 298.15 K, from a machine-learned potential, ±0.4 kcal/mol)**

radical       anion          electron affinity (kcal/mol)
CCC=C([O])CN  CCC=C([O-])CN  43.2